# Computed heats of reaction (gas phase, 298.15 K, ±0.03 eV)

| reaction | type | ΔH (eV) |
| --- | --- | --- |
| C=CCC(C)(C)C(=O)O + hydrogen chloride (Cl) ⇌ CC(C)(CCCCl)C(=O)O | addition of hydrogen chloride to the C=C bond | -0.639 |